Reaction enthalpies from bond strengths, calculated (gas phase, 298.15 K, bond dissociation enthalpies in kJ/mol, ±2 kJ/mol)

CC(=O)C1OC1C(=O)O + [H][H] -> CC=O + O=C(O)C1CO1; broken C-C in CC(=O)C1OC1C(=O)O 368, H-H in [H][H] 435; formed C-H in CC=O 373, C-H in O=C(O)C1CO1 437; ΔH 803 - 810 = -7 kJ/mol

CC(=O)C1OC1O + Br -> CBr + O=CC1OC1O; broken C-C in CC(=O)C1OC1O 368, Br-H in Br 365; formed C-Br in CBr 294, C-H in O=CC1OC1O 382; ΔH 733 - 676 = 57 kJ/mol

CC(=O)NC1OC1CC#N + F -> N#CCF + CC(=O)NC1CO1; broken C-C in CC(=O)NC1OC1CC#N 363, F-H in F 570; formed C-F in N#CCF 413, C-H in CC(=O)NC1CO1 430; ΔH 933 - 843 = 90 kJ/mol

CC(=O)OC1OC1S(C)(=O)=O + O -> CS(=O)(=O)O + CC(=O)OC1CO1; broken S-C in CC(=O)OC1OC1S(C)(=O)=O 303, O-H in O 496; formed S-O in CS(=O)(=O)O 378, C-H in CC(=O)OC1CO1 435; ΔH 799 - 813 = -14 kJ/mol